## Electron affinities of radicals (calculated, isolated molecules, 298.15 K, machine-learned potential, ±0.6 kcal/mol)

| radical | anion | electron affinity (kcal/mol) |
| --- | --- | --- |
| [O]C(=O)c1cccc(C(=O)NC[N+](=O)[O-])c1 | O=C([O-])c1cccc(C(=O)NC[N+](=O)[O-])c1 | 94.5 |
| O=C(O)c1cccc(C(=O)[N]C[N+](=O)[O-])c1 | O=C(O)c1cccc(C(=O)[N-]C[N+](=O)[O-])c1 | 89.6 |
| O=C[CH]NC(=O)c1cccc(-c2ccccc2)c1 | O=C[CH-]NC(=O)c1cccc(-c2ccccc2)c1 | 47.3 |
| O=CC[N]C(=O)c1cccc(-c2ccccc2)c1 | O=CC[N-]C(=O)c1cccc(-c2ccccc2)c1 | 78.8 |
| O=C[CH]NC(=O)c1cccc(Br)c1 | O=C[CH-]NC(=O)c1cccc(Br)c1 | 50.2 |
| O=CC[N]C(=O)c1cccc(Br)c1 | O=CC[N-]C(=O)c1cccc(Br)c1 | 82.1 |
| O=C[CH]NC(=O)c1cccc(C(=O)O)c1 | O=C[CH-]NC(=O)c1cccc(C(=O)O)c1 | 49.7 |
| O=CC[N]C(=O)c1cccc(C(=O)O)c1 | O=CC[N-]C(=O)c1cccc(C(=O)O)c1 | 82.1 |
| [O]C(=O)c1cccc(C(=O)NCC=O)c1 | O=CCNC(=O)c1cccc(C(=O)[O-])c1 | 91.1 |
| O=C[CH]NC(=O)c1cccc(C2CC2)c1 | O=C[CH-]NC(=O)c1cccc(C2CC2)c1 | 45.8 |
| O=CC[N]C(=O)c1cccc(C2CC2)c1 | O=CC[N-]C(=O)c1cccc(C2CC2)c1 | 76.5 |
| O=C[CH]NC(=O)c1cccc(Cl)c1 | O=C[CH-]NC(=O)c1cccc(Cl)c1 | 50.0 |
| O=CC[N]C(=O)c1cccc(Cl)c1 | O=CC[N-]C(=O)c1cccc(Cl)c1 | 81.7 |
| O=C[CH]NC(=O)c1cccc(F)c1 | O=C[CH-]NC(=O)c1cccc(F)c1 | 49.4 |
| O=CC[N]C(=O)c1cccc(F)c1 | O=CC[N-]C(=O)c1cccc(F)c1 | 80.8 |
| O=C[CH]NC(=O)c1cccc(O)c1 | O=C[CH-]NC(=O)c1cccc(O)c1 | 47.6 |
| O=CC[N]C(=O)c1cccc(O)c1 | O=CC[N-]C(=O)c1cccc(O)c1 | 78.9 |
| [O]c1cccc(C(=O)NCC=O)c1 | O=CCNC(=O)c1cccc([O-])c1 | 62.3 |